## Bond lengths and angles, computed (gas phase, atoms numbered as in the SMILES, hydrogens last)

### COC[C@@H](O)[C@H](O)C=O

bond: length (Å)
C1-O2: 1.412
O2-C3: 1.415
C3-C4: 1.512
C4-O5: 1.413
C4-C6: 1.536
C6-O7: 1.400
C6-C8: 1.510
C8=O9: 1.210

angle: value (degrees)
C1-O2-C3: 112.3
O2-C3-C4: 106.3
C3-C4-O5: 110.9
C3-C4-C6: 112.1
O5-C4-C6: 110.4
C4-C6-O7: 109.6
C4-C6-C8: 113.4
O7-C6-C8: 110.1
C6-C8-O9: 120.8

### Clc1ccc(-c2cccnc2)cc1

bond: length (Å)
Cl1-C2: 1.730
C2:C3: 1.388
C3:C4: 1.388
C4:C5: 1.397
C5-C6: 1.476
C6:C7: 1.394
C7:C8: 1.387
C8:C9: 1.390
C9:N10: 1.335
N10:C11: 1.333
C5:C12: 1.397
C12:C13: 1.388
C13:C2: 1.388
C11:C6: 1.398

angle: value (degrees)
Cl1-C2-C3: 119.5
Cl1-C2-C13: 119.5
C3-C2-C13: 121.0
C2-C3-C4: 119.2
C3-C4-C5: 121.1
C4-C5-C6: 120.9
C4-C5-C12: 118.5
C6-C5-C12: 120.6
C5-C6-C7: 122.0
C5-C6-C11: 120.8
C7-C6-C11: 117.2
C6-C7-C8: 119.1
C7-C8-C9: 118.7
C8-C9-N10: 123.3

### Nc1ccc(CC(=O)/C=C/CC(=O)O)cc1

bond: length (Å)
N1-C2: 1.398
C2:C3: 1.397
C3:C4: 1.387
C4:C5: 1.395
C5-C6: 1.511
C6-C7: 1.517
C7=O8: 1.218
C7-C9: 1.479
C9=C10: 1.335
C10-C11: 1.492
C11-C12: 1.506
C12=O13: 1.202
C12-O14: 1.347
C5:C15: 1.392
C15:C16: 1.389
C16:C2: 1.394

angle: value (degrees)
N1-C2-C3: 120.6
N1-C2-C16: 120.7
C3-C2-C16: 118.6
C2-C3-C4: 120.6
C3-C4-C5: 121.1
C4-C5-C6: 120.5
C4-C5-C15: 118.0
C6-C5-C15: 121.5
C5-C6-C7: 111.2
C6-C7-O8: 120.7
C6-C7-C9: 119.7
O8-C7-C9: 119.6
C7-C9-C10: 124.3
C9-C10-C11: 123.4

### Nc1ccc(CC(=O)/C=C\CC(=O)O)cc1

bond: length (Å)
N1-C2: 1.393
C2:C3: 1.395
C3:C4: 1.389
C4:C5: 1.392
C5-C6: 1.511
C6-C7: 1.510
C7=O8: 1.225
C7-C9: 1.475
C9=C10: 1.342
C10-C11: 1.500
C11-C12: 1.528
C12=O13: 1.200
C12-O14: 1.335
C5:C15: 1.396
C15:C16: 1.386
C16:C2: 1.398

angle: value (degrees)
N1-C2-C3: 120.7
N1-C2-C16: 120.6
C3-C2-C16: 118.6
C2-C3-C4: 120.4
C3-C4-C5: 121.2
C4-C5-C6: 121.6
C4-C5-C15: 118.2
C6-C5-C15: 120.2
C5-C6-C7: 109.2
C6-C7-O8: 120.6
C6-C7-C9: 116.6
O8-C7-C9: 122.8
C7-C9-C10: 124.7
C9-C10-C11: 127.2